Computed vibrations of CO/C(C[Si](C)(C)C)=N/CCO, C8H19NO2Si (isolated molecules, harmonic):

Vibrational wavenumbers, cm⁻¹: 11, 23, 66, 87, 111, 143, 150, 152, 166, 168, 185, 199, 209, 217, 221, 258, 283, 324, 348, 461, 495, 531, 556, 627, 669, 679, 682, 700, 715, 721, 793, 814, 830, 870, 873, 879, 923, 946, 1044, 1097, 1110, 1114, 1157, 1182, 1185, 1228, 1232, 1266, 1290, 1291, 1298, 1323, 1383, 1387, 1444, 1453, 1456, 1458, 1460, 1470, 1472, 1474, 1480, 1485, 1491, 1511, 1516, 1722, 3003, 3013, 3025, 3027, 3030, 3052, 3054, 3066, 3100, 3107, 3110, 3111, 3112, 3113, 3115, 3121, 3129, 3164, 3772
Zero-point energy: 167.0 kcal/mol
Entropy at 298.15 K (vibrations below 60 cm^-1 counted as 60): 542.3 J/(mol K)
Rotational constants (GHz): 1.096, 0.471, 0.379